# Deprotonation enthalpies (computed, isolated molecules, 298.15 K, ±2 kJ/mol)

## CC(C)(C)CC(=O)C(=O)CCN

ion formed: atom, deprotonation enthalpy (kJ/mol)
CC(C)(C)[CH-]C(=O)C(=O)CCN: C, 1455.5
CC(C)(C)CC(=O)C(=O)[CH-]CN: C, 1465.0

## NCCOS(=O)(=O)O

NCCOS(=O)(=O)[O-]: O, 1328.1

## C=CC(C=O)NC=COC

C=C[C-](C=O)NC=COC: C, 1425.3
C=CC(C=O)[N-]C=COC: N, 1517.6

## C=CCC(O)=Cc1ccncc1

C=CCC([O-])=Cc1ccncc1: O, 1392.4

## CC(=O)CCC(Cc1ccccc1)NC(C)=O

CC(=O)[CH-]CC(Cc1ccccc1)NC(C)=O: C, 1451.8
CC(=O)CCC(Cc1ccccc1)[N-]C(C)=O: N, 1468.6
[CH2-]C(=O)CCC(Cc1ccccc1)NC(C)=O: C, 1471.1
[CH2-]C(=O)NC(CCC(C)=O)Cc1ccccc1: C, 1553.5